Acidities, computed (gas phase, 298.15 K, machine-learned potential, ±0.5 kcal/mol)

**CSC(=O)CN(C)C**

ion formed: atom | deprotonation enthalpy (kcal/mol)
- CSC(=O)[CH-]N(C)C: C | 361.0

**CSC(=O)CNC(C)=O**

- CSC(=O)C[N-]C(C)=O: N | 349.9
- CSC(=O)[CH-]NC(C)=O: C | 350.0
- [CH2-]C(=O)NCC(=O)SC: C | 372.7

**CSC(=O)CP(C)C**

- CSC(=O)[CH-]P(C)C: C | 350.7

**CSC(=O)CS(C)(=O)=O**

- CSC(=O)[CH-]S(C)(=O)=O: C | 335.5
- [CH2-]S(=O)(=O)CC(=O)SC: C | 360.4

**CSCC(=O)SC**

- CS[CH-]C(=O)SC: C | 351.4

**CSCSC(=O)CCl**

- CSCSC(=O)[CH-]Cl: C | 344.4

**CSCSC(C)=O**

- [CH2-]C(=O)SCSC: C | 355.3

**N#CCSC(=O)CCF**

- N#CCSC(=O)[CH-]CF: C | 338.9
- N#C[CH-]SC(=O)CCF: C | 348.5